# Conformers of C=C[C@@H](N)CBr (computed, gas phase, atoms numbered as in the SMILES, hydrogens last, from a machine-learned potential, ±0.1 kcal/mol)

{"conformer": "1", "shape": "C1-C2-C3-N4 127°; C2-C3-N4-H11 179°; C2-C3-C5-Br6 177°", "delta_e_kcal_per_mol": 0.00}
{"conformer": "2", "shape": "C1-C2-C3-N4 117°; C2-C3-N4-H11 66°; C2-C3-C5-Br6 -64°", "delta_e_kcal_per_mol": 0.67}
{"conformer": "3", "shape": "C1-C2-C3-N4 4°; C2-C3-N4-H11 -179°; C2-C3-C5-Br6 174°", "delta_e_kcal_per_mol": 0.79}
{"conformer": "4", "shape": "C1-C2-C3-N4 -2°; C2-C3-N4-H11 63°; C2-C3-C5-Br6 -66°", "delta_e_kcal_per_mol": 1.03}
{"conformer": "5", "shape": "C1-C2-C3-N4 125°; C2-C3-N4-H11 -53°; C2-C3-C5-Br6 70°", "delta_e_kcal_per_mol": 1.56}